**Enthalpies of homolysis of COC(=O)c1cccnc1CN (calculated, isolated molecules, 298.15 K, machine-learned potential, ±0.02 eV)**

bond: radicals formed | enthalpy of homolysis (eV)
C-H: COC(=O)c1c[c]cnc1CN + [H] (hydrogen atom) | 4.928
C-H: COC(=O)c1[c]ccnc1CN + [H] (hydrogen atom) | 4.887
C-H: COC(=O)c1cc[c]nc1CN + [H] (hydrogen atom) | 4.646
C-C: CO[C]=O + NCc1[c]cccn1 | 4.594
N-H: COC(=O)c1cccnc1C[NH] + [H] (hydrogen atom) | 4.347
C-O: C[O] (methoxy radical) + NCc1ncccc1[C]=O | 4.337
C-H: [CH2]OC(=O)c1cccnc1CN + [H] (hydrogen atom) | 4.312
C-C: COC(=O)c1[c]nccc1 + [CH2]N | 3.971
C-O: [CH3] (methyl radical) + NCc1ncccc1C([O])=O | 3.811
C-N: [CH2]c1ncccc1C(=O)OC + [NH2] (amino radical) | 3.265
C-H: COC(=O)c1cccnc1[CH]N + [H] (hydrogen atom) | 3.222